Computed geometry (gas phase, Å, at the energy minimum)

CCO[C@H]1CNc2c(C[C@H](F)c3cnncn3)coc2C[C@H]1Br, C15H18BrFN4O2

Rotational constants (GHz): 0.371, 0.121, 0.110

41
C15H18BrFN4O2
C -4.743 0.951 -1.964
C -3.760 -0.002 -2.614
O -2.521 0.630 -2.903
C -1.638 0.684 -1.800
C -0.788 -0.585 -1.781
N -0.111 -0.805 -0.508
C 1.001 0.009 -0.251
C 2.315 -0.379 0.197
C 2.851 -1.739 0.505
C 2.147 -2.447 1.659
F 0.915 -2.928 1.215
C 1.913 -1.532 2.825
C 0.710 -0.842 3.008
N 0.545 0.002 4.018
N 1.560 0.185 4.865
C 2.683 -0.487 4.647
N 2.925 -1.354 3.655
C 3.003 0.785 0.333
O 2.242 1.850 -0.002
C 1.011 1.366 -0.346
C -0.051 2.348 -0.668
C -0.884 2.003 -1.893
Br 0.231 2.077 -3.496
H -4.372 1.315 -1.006
H -4.920 1.806 -2.613
H -5.693 0.448 -1.784
H -3.600 -0.881 -1.982
H -4.144 -0.350 -3.571
H -2.199 0.728 -0.857
H -1.470 -1.422 -1.933
H -0.095 -0.555 -2.627
H 0.100 -1.779 -0.361
H 2.795 -2.405 -0.359
H 3.903 -1.648 0.776
H 2.728 -3.309 1.987
H -0.126 -0.962 2.334
H 3.480 -0.310 5.354
H 4.013 0.993 0.635
H 0.410 3.323 -0.813
H -0.743 2.437 0.178
H -1.624 2.782 -2.058

CCO[C@H]1CNc2c(C[C@H](F)c3cnncn3)coc2C[C@@H]1Br, C15H18BrFN4O2

Rotational constants (GHz): 0.344, 0.135, 0.113

41
C15H18BrFN4O2
C 0.401 1.770 4.156
C -0.883 2.309 3.555
O -1.346 1.537 2.456
C -0.599 1.694 1.266
C 0.013 0.318 0.976
N 1.070 0.307 -0.030
C 0.635 0.411 -1.356
C 1.049 -0.374 -2.488
C 1.994 -1.530 -2.489
C 1.287 -2.876 -2.400
F 0.543 -3.071 -3.553
C 0.370 -2.972 -1.213
C -1.022 -3.007 -1.329
N -1.806 -3.112 -0.263
N -1.237 -3.184 0.940
C 0.088 -3.122 1.006
N 0.942 -3.012 -0.019
C 0.366 0.138 -3.545
O -0.430 1.164 -3.165
C -0.252 1.331 -1.817
C -0.898 2.499 -1.170
C -1.546 2.176 0.170
Br -2.418 3.822 0.777
H 0.267 0.738 4.478
H 0.684 2.369 5.021
H 1.224 1.808 3.442
H -1.689 2.271 4.285
H -0.760 3.350 3.245
H 0.204 2.427 1.393
H -0.807 -0.367 0.723
H 0.449 -0.017 1.915
H 1.654 -0.506 0.096
H 2.687 -1.464 -1.649
H 2.595 -1.539 -3.397
H 2.019 -3.682 -2.342
H -1.513 -2.953 -2.289
H 0.510 -3.168 2.000
H 0.335 -0.130 -4.586
H -0.165 3.297 -1.014
H -1.658 2.891 -1.844
H -2.357 1.459 0.059

CCO[C@H]1CNc2c(C[C@@H](F)c3cnncn3)coc2C[C@H]1Br, C15H18BrFN4O2

Rotational constants (GHz): 0.328, 0.145, 0.113

41
C15H18BrFN4O2
C -3.647 0.004 -4.121
C -2.566 -0.412 -3.154
O -2.930 0.060 -1.868
C -1.971 -0.225 -0.869
C -0.907 0.870 -0.856
N 0.308 0.479 -0.145
C 0.216 0.450 1.254
C 1.127 1.030 2.205
C 2.389 1.769 1.907
C 3.602 0.850 1.787
F 3.861 0.287 3.027
C 3.377 -0.252 0.791
C 3.058 -1.559 1.168
N 2.813 -2.501 0.267
N 2.880 -2.177 -1.025
C 3.180 -0.923 -1.336
N 3.436 0.080 -0.488
C 0.625 0.707 3.425
O -0.518 -0.008 3.310
C -0.756 -0.170 1.973
C -1.914 -1.005 1.573
C -2.739 -0.435 0.430
Br -3.628 1.207 1.010
H -4.606 -0.410 -3.817
H -3.733 1.088 -4.147
H -3.413 -0.352 -5.123
H -2.462 -1.502 -3.126
H -1.600 0.004 -3.459
H -1.475 -1.182 -1.084
H -1.351 1.786 -0.455
H -0.627 1.054 -1.892
H 1.095 1.032 -0.449
H 2.302 2.323 0.970
H 2.607 2.494 2.690
H 4.481 1.423 1.492
H 2.997 -1.851 2.205
H 3.221 -0.700 -2.393
H 0.958 0.919 4.425
H -1.566 -1.996 1.256
H -2.557 -1.148 2.440
H -3.563 -1.108 0.206